# Enthalpies of isomers of C12H21NO4, calculated (isolated molecules, 298.15 K, machine-learned potential, ±1.1 kJ/mol)

isomer	enthalpy above the lowest of these (kJ/mol)
CCO[C@]12C[C@H](OCO)CC[C@H]1[C@]2(C)/C=N/O	0
CCO[C@]12C[C@H](OCO)CC[C@@H]1[C@@]2(C)/C=N\O	126
CCO[C@]12C[C@H](OCO)CC[C@H]1[C@@]2(C)/C=N/O	7